Calculated positions (nm), a relaxed molecule. Atoms in the order of the SMILES, hydrogens last

# C#CC[C@H]1C=C1CCO

atom  x (nm)   y (nm)   z (nm)
C1    -0.2796  -0.0348  0.1147
C2    -0.1707  -0.0838  0.1321
C3    -0.0352  -0.1360  0.1503
C4    0.0694   -0.0305  0.1171
C5    0.2058   -0.0689  0.0680
C6    0.1271   -0.0178  -0.0215
C7    0.1007   0.0316   -0.1586
C8    0.0065   0.1515   -0.1597
O9    -0.1278  0.1154   -0.1357
H10   -0.3761  0.0066   0.0991
H11   -0.0235  -0.1693  0.2536
H12   -0.0206  -0.2231  0.0862
H13   0.0589   0.0596   0.1775
H14   0.3014   -0.1094  0.0957
H15   0.1956   0.0575   -0.2058
H16   0.0550   -0.0477  -0.2182
H17   0.0410   0.2265   -0.0878
H18   0.0077   0.1971   -0.2585
H19   -0.1355  0.0755   -0.0484

Angles: C1–C2–C3 177°, C2–C3–C4 111°, C3–C4–C5 121°, C3–C4–C6 121°, C5–C4–C6 51°, C4–C5–C6 65°, C4–C6–C5 64°, C4–C6–C7 144°, C5–C6–C7 151°, C6–C7–C8 112°, C7–C8–O9 113°